Effects of one substituent (calculated, isolated molecules, 298.15 K, ±0.5 kcal/mol):

Bond dissociation enthalpy

substituent	molecule	product	bond dissociation enthalpy (kcal/mol)
trifluoromethyl	Nc1ccc(CCCC(F)(F)F)cc1	Nc1ccc(CC[CH]C(F)(F)F)cc1 + [H]	102.1
formyl	Nc1ccc(CCCC=O)cc1	Nc1ccc(CC[CH]C=O)cc1 + [H]	91.0
carbamoyl	NC(=O)CCCc1ccc(N)cc1	NC(=O)[CH]CCc1ccc(N)cc1 + [H]	95.0
methoxymethyl	COCCCCc1ccc(N)cc1	COC[CH]CCc1ccc(N)cc1 + [H]	99.1
nitro	Nc1ccc(CCC[N+](=O)[O-])cc1	Nc1ccc(CC[CH][N+](=O)[O-])cc1 + [H]	96.9
amino	NCCCc1ccc(N)cc1	N[CH]CCc1ccc(N)cc1 + [H]	91.7
methylsulfinyl	CS(=O)CCCc1ccc(N)cc1	CS(=O)[CH]CCc1ccc(N)cc1 + [H]	98.7
H	CCCc1ccc(N)cc1	[CH2]CCc1ccc(N)cc1 + [H]	101.4

substituent	molecule	product	bond dissociation enthalpy (kcal/mol)
acetyl	CC(=O)NC1C=C(C(C)=O)C1	CC(=O)N[C]1C=C(C(C)=O)C1 + [H]	80.6
4-fluorophenyl	CC(=O)NC1C=C(c2ccc(F)cc2)C1	CC(=O)N[C]1C=C(c2ccc(F)cc2)C1 + [H]	81.9
silyl	CC(=O)NC1C=C([SiH3])C1	CC(=O)N[C]1C=C([SiH3])C1 + [H]	83.7
4-methylphenyl	CC(=O)NC1C=C(c2ccc(C)cc2)C1	CC(=O)N[C]1C=C(c2ccc(C)cc2)C1 + [H]	82.0
propynyl	CC#CC1=CC(NC(C)=O)C1	CC#CC1=C[C](NC(C)=O)C1 + [H]	82.3
H	CC(=O)NC1C=CC1	CC(=O)N[C]1C=CC1 + [H]	86.8
bromo	CC(=O)NC1C=C(Br)C1	CC(=O)N[C]1C=C(Br)C1 + [H]	88.1

Proton affinity

substituent	molecule	product	proton affinity (kcal/mol)
H	FN1CCNCC1	F[NH+]1CCNCC1	210.1
hydroxymethyl	OCN1CCN(F)CC1	OCN1CC[NH+](F)CC1	212.1
aminomethyl	NCN1CCN(F)CC1	NCN1CC[NH+](F)CC1	212.4
methoxycarbonyl	COC(=O)N1CCN(F)CC1	COC(=O)N1CC[NH+](F)CC1	205.9
bromo	FN1CCN(Br)CC1	F[NH+]1CCN(Br)CC1	203.9
acetyl	CC(=O)N1CCN(F)CC1	CC(=O)N1CC[NH+](F)CC1	204.0
ethyl	CCN1CCN(F)CC1	CCN1CC[NH+](F)CC1	210.8
trifluoromethyl	FN1CCN(C(F)(F)F)CC1	F[NH+]1CCN(C(F)(F)F)CC1	201.1
hydroxy	ON1CCN(F)CC1	ON1CC[NH+](F)CC1	208.6
benzyl	FN1CCN(Cc2ccccc2)CC1	F[NH+]1CCN(Cc2ccccc2)CC1	211.6
chloro	FN1CCN(Cl)CC1	F[NH+]1CCN(Cl)CC1	203.2
amino	NN1CCN(F)CC1	NN1CC[NH+](F)CC1	208.3
nitro	O=[N+]([O-])N1CCN(F)CC1	O=[N+]([O-])N1CC[NH+](F)CC1	198.2
carbamoyl	NC(=O)N1CCN(F)CC1	NC(=O)N1CC[NH+](F)CC1	208.7
methylthio	CSN1CCN(F)CC1	CSN1CC[NH+](F)CC1	207.5
acetoxy	CC(=O)ON1CCN(F)CC1	CC(=O)ON1CC[NH+](F)CC1	205.9
carboxy	O=C(O)N1CCN(F)CC1	O=C(O)N1CC[NH+](F)CC1	203.5
methylsulfonyl	CS(=O)(=O)N1CCN(F)CC1	CS(=O)(=O)N1CC[NH+](F)CC1	206.6
cyclopropyl	FN1CCN(C2CC2)CC1	F[NH+]1CCN(C2CC2)CC1	210.8
tert-butyl	CC(C)(C)N1CCN(F)CC1	CC(C)(C)N1CC[NH+](F)CC1	213.0
methoxy	CON1CCN(F)CC1	CON1CC[NH+](F)CC1	209.6
cyano	N#CN1CCN(F)CC1	N#CN1CC[NH+](F)CC1	196.9
methyl	CN1CCN(F)CC1	CN1CC[NH+](F)CC1	210.6
ethynyl	C#CN1CCN(F)CC1	C#CN1CC[NH+](F)CC1	205.1
acetamido	CC(=O)NN1CCN(F)CC1	CC(=O)NN1CC[NH+](F)CC1	217.8
vinyl	C=CN1CCN(F)CC1	C=CN1CC[NH+](F)CC1	207.1
phenyl	FN1CCN(c2ccccc2)CC1	F[NH+]1CCN(c2ccccc2)CC1	209.4
dimethylamino	CN(C)N1CCN(F)CC1	CN(C)N1CC[NH+](F)CC1	210.5
isopropyl	CC(C)N1CCN(F)CC1	CC(C)N1CC[NH+](F)CC1	212.1
formyl	O=CN1CCN(F)CC1	O=CN1CC[NH+](F)CC1	201.0
mercapto	FN1CCN(S)CC1	F[NH+]1CCN(S)CC1	205.4